Computed conformers (isolated molecules, atoms numbered as in the SMILES, hydrogens last, machine-learned potential, ±0.004 eV)

**CN(C)c1c2c(cc(Cl)c1NC(=O)Nc1ccccn1)NCC2**

conformer	shape	relative energy (eV)
1	C1-N2-C4-C5 -26°; C8-C10-N11-C12 108°; C10-N11-C12-O13 -145°; N11-C12-N14-C15 177°; C12-N14-C15-C16 17°	0.000
2	C1-N2-C4-C5 -71°; C8-C10-N11-C12 113°; C10-N11-C12-O13 11°; N11-C12-N14-C15 11°; C12-N14-C15-C16 173°; hydrogen bond N11-H···N20 1.90 Å	0.012
3	C1-N2-C4-C5 33°; C8-C10-N11-C12 80°; C10-N11-C12-O13 165°; N11-C12-N14-C15 -174°; C12-N14-C15-C16 -2°	0.028
4	C1-N2-C4-C5 33°; C8-C10-N11-C12 71°; C10-N11-C12-O13 -5°; N11-C12-N14-C15 -6°; C12-N14-C15-C16 177°; hydrogen bond N11-H···N20 1.92 Å	0.031
5	C1-N2-C4-C5 -101°; C8-C10-N11-C12 69°; C10-N11-C12-O13 -8°; N11-C12-N14-C15 -11°; C12-N14-C15-C16 -179°; hydrogen bond N11-H···N20 1.92 Å	0.032

**CN(C)c1c[nH]c2c1NC[C@@H](OCS(C)(=O)=O)CN2**

conformer	shape	relative energy (eV)
1	C1-N2-C4-C5 21°; C10-C11-O12-C13 -91°; C11-O12-C13-S14 -91°; O12-C13-S14-C15 -62°	0.000
2	C1-N2-C4-C5 109°; C10-C11-O12-C13 -77°; C11-O12-C13-S14 119°; O12-C13-S14-C15 54°	0.047
3	C1-N2-C4-C5 21°; C10-C11-O12-C13 64°; C11-O12-C13-S14 118°; O12-C13-S14-C15 55°	0.101
4	C1-N2-C4-C5 103°; C10-C11-O12-C13 57°; C11-O12-C13-S14 150°; O12-C13-S14-C15 -60°	0.128
5	C1-N2-C4-C5 20°; C10-C11-O12-C13 75°; C11-O12-C13-S14 -147°; O12-C13-S14-C15 62°	0.128